Calculated reaction enthalpies from bond strengths (gas phase, 298.15 K, bond dissociation enthalpies in kJ/mol, from a machine-learned potential, ±1.8 kJ/mol)

OCC=NCCl + ammonia, N → NCO + C=NCCl; broken C-C in OCC=NCCl 376.8, N-H in ammonia, N 448.6; formed C-N in NCO 368.7, C-H in C=NCCl 410.6; ΔH 825.4 - 779.3 = 46.1 kJ/mol